Calculated forces (eV/Å, ±0.009) and positions (Å), distorted molecules. Atoms in the order of the SMILES, hydrogens last

C#CC[C@H](C)Cl

Energy above the relaxed shape: 0.110 eV

C1: force (-0.042, 0.179, -0.117); at (1.611, -1.407, 1.505)
C2: force (-0.176, 0.036, -0.276); at (1.314, -0.478, 0.806)
C3: force (-0.264, 0.142, 0.041); at (0.914, 0.625, -0.052)
C4: force (1.020, 0.227, 1.052); at (-0.626, 0.785, -0.089)
C5: force (-0.646, -2.074, -0.495); at (-1.303, -0.346, -0.732)
Cl6: force (-0.060, 0.659, -0.249); at (-1.027, 2.262, -0.962)
H7: force (0.197, -0.580, 0.461); at (1.894, -2.211, 2.106)
H8: force (-0.149, 0.021, 0.000); at (1.305, 0.471, -1.060)
H9: force (-0.109, 0.276, -0.060); at (1.382, 1.523, 0.340)
H10: force (0.178, 0.088, -0.346); at (-0.995, 0.908, 0.939)
H11: force (-0.141, 0.557, 0.239); at (-1.086, -1.308, -0.231)
H12: force (0.192, 0.015, 0.007); at (-2.388, -0.214, -0.761)
H13: force (0.003, 0.454, -0.256); at (-0.952, -0.543, -1.742)

CC(=O)N[C@H]1CC[C@@H](CO)C1

Energy above the relaxed shape: 4.546 eV

C1: force (0.326, 0.318, 1.664); at (1.658, 0.687, 2.955)
C2: force (-9.561, -3.727, -3.396); at (0.594, -0.143, 2.559)
O3: force (5.897, 2.235, -2.549); at (-0.473, -0.592, 3.257)
N4: force (0.023, 0.709, 5.618); at (0.461, -0.357, 1.067)
C5: force (0.676, 0.864, -5.810); at (-0.706, -0.972, 0.536)
C6: force (1.836, 3.908, 3.414); at (-1.928, -0.142, 0.149)
C7: force (-6.606, 6.138, 7.529); at (-1.310, 0.730, -1.091)
C8: force (3.985, -6.688, -5.400); at (-0.679, -0.145, -1.860)
C9: force (-2.123, -1.029, -1.455); at (0.641, 0.461, -2.473)
O10: force (3.558, 3.114, -1.476); at (1.539, 0.652, -1.416)
C11: force (2.931, 0.904, 0.129); at (-0.384, -1.479, -0.969)
H12: force (0.976, -0.385, 1.930); at (2.227, 0.052, 3.561)
H13: force (1.199, 0.821, -2.247); at (2.327, 0.896, 2.208)
H14: force (0.056, 0.191, 0.500); at (1.292, 1.580, 3.424)
H15: force (0.493, 0.443, -1.204); at (1.162, 0.089, 0.545)
H16: force (-1.171, -3.622, 2.879); at (-0.930, -1.759, 1.079)
H17: force (-0.256, -0.855, -0.942); at (-2.874, -0.634, 0.092)
H18: force (0.112, -0.421, -2.055); at (-2.098, 0.485, 1.139)
H19: force (0.748, -0.442, -0.375); at (-2.194, 1.294, -1.479)
H20: force (-0.152, -1.465, -0.893); at (-0.740, 1.573, -0.560)
H21: force (1.100, 0.972, 0.644); at (-1.355, -0.571, -2.683)
H22: force (1.334, -1.699, 0.788); at (0.257, 1.439, -3.007)
H23: force (-0.548, 1.308, 0.163); at (1.081, -0.335, -3.153)
H24: force (-3.019, -2.307, 1.783); at (2.346, 1.241, -1.834)
H25: force (-2.705, -0.406, 0.143); at (0.804, -1.639, -1.061)
H26: force (0.891, 1.121, 0.618); at (-1.004, -2.362, -1.319)